Geometry (calculated, isolated molecules, Å, at the energy minimum)

20
C5H12O3
H -2.33 -0.42 1.89
H 2.45 -0.53 2.20
H -0.34 1.12 -0.86
H 1.25 -1.21 0.32
C -0.71 -0.29 -3.01
H 0.21 -0.03 -3.55
H -1.33 1.00 1.52
H 2.23 1.14 2.77
O -0.42 -0.76 -1.72
H 1.21 0.49 -1.44
H -2.15 0.10 0.21
H -1.23 -1.08 -3.54
C 1.73 0.28 2.34
C 0.57 -0.36 0.41
C -1.64 0.01 1.17
C 0.26 0.21 -0.96
O 1.19 0.69 1.10
H 0.95 -0.07 3.02
H -1.35 0.60 -2.97
O -0.54 -0.87 1.08
SMILES: COCC(OC)OC

36
C9H14F3N7O3
H 0.84 -3.91 0.70
H 0.59 0.01 -2.82
H 1.81 3.15 -1.19
F -2.06 2.28 -4.98
H -1.28 -3.98 1.67
H 1.58 -3.77 2.16
C -1.52 -1.63 3.20
N 0.77 -4.14 1.68
C -1.16 2.44 -4.02
F -0.27 3.34 -4.44
H -1.55 -0.54 3.19
N -0.50 -2.11 2.27
N 2.61 1.66 0.36
N -0.55 -2.19 -0.09
N -0.49 1.08 -1.41
C -0.43 -3.59 2.24
H 2.19 1.41 -2.30
N 1.39 1.90 -2.69
H -1.26 -1.96 4.21
O -0.53 -1.22 -1.13
C -0.55 -1.50 1.03
C -0.51 -0.10 0.78
H -0.53 -3.91 3.27
N 1.17 3.11 -1.97
H 0.88 1.77 3.01
O -0.63 1.23 -3.77
H -0.44 1.98 -0.96
H 1.18 0.04 2.69
C 0.25 1.03 -2.64
C 0.90 1.00 2.24
H 1.38 3.87 -2.60
C 1.89 1.37 1.21
H -2.51 -2.01 2.95
O -0.40 0.93 1.68
C -0.49 0.00 -0.58
F -1.78 2.97 -2.96
SMILES: CN(CN)c1noc(N[C@H](NN)OC(F)(F)F)c1OCC#N